Electron affinities of radicals, computed (gas phase, 298.15 K, machine-learned potential, ±2 kJ/mol)

radical                  anion                     electron affinity (kJ/mol)
N#C[CH]CNC(=O)CC(F)(F)F  N#C[CH-]CNC(=O)CC(F)(F)F  206.4
N#CCC[N]C(=O)CC(F)(F)F   N#CCC[N-]C(=O)CC(F)(F)F   356.3
N#CCCNC(=O)[CH]C(F)(F)F  N#CCCNC(=O)[CH-]C(F)(F)F  272.8
CSC[N]C(=O)OCNC(C)=O     CSC[N-]C(=O)OCNC(C)=O     319.1
CSCNC(=O)OC[N]C(C)=O     CSCNC(=O)OC[N-]C(C)=O     302.8
[CH2]C(=O)NCOC(=O)NCSC   [CH2-]C(=O)NCOC(=O)NCSC   194.6